**Vibrations, computed (isolated molecules, harmonic)**

NC(=O)/C=C/C(=O)CCCO, C7H11NO3:

Harmonic vibrations (cm^-1): 27, 38, 89, 111, 130, 140, 157, 190, 238, 266, 314, 328, 435, 472, 505, 536, 582, 604, 677, 715, 822, 868, 890, 917, 933, 957, 1004, 1038, 1083, 1097, 1112, 1134, 1193, 1240, 1252, 1298, 1318, 1373, 1384, 1393, 1412, 1444, 1454, 1484, 1528, 1630, 1692, 1744, 1767, 3015, 3024, 3048, 3065, 3071, 3098, 3176, 3186, 3612, 3753, 3794
Zero-point energy: 4.888 eV
Entropy at 298.15 K (vibrations below 60 cm^-1 counted as 60): 461.9 J/(mol K)
Rotational constants (GHz): 2.965, 0.409, 0.389

CC(C)(C)CNC(=O)[C@@H](N)c1ccncc1, C12H19N3O:

Harmonic vibrations (cm^-1): 23, 35, 39, 68, 88, 106, 200, 219, 228, 236, 249, 276, 277, 288, 306, 344, 368, 378, 385, 403, 418, 479, 516, 528, 604, 638, 675, 689, 732, 756, 772, 817, 855, 869, 892, 924, 943, 952, 955, 961, 976, 985, 1006, 1008, 1053, 1083, 1090, 1097, 1112, 1119, 1167, 1223, 1244, 1245, 1253, 1268, 1290, 1294, 1333, 1344, 1357, 1386, 1390, 1402, 1405, 1432, 1444, 1480, 1484, 1491, 1494, 1512, 1515, 1524, 1529, 1568, 1610, 1644, 1658, 1749, 3020, 3024, 3030, 3040, 3042, 3094, 3099, 3101, 3104, 3108, 3111, 3115, 3170, 3177, 3203, 3204, 3502, 3587, 3602
Zero-point energy: 8.250 eV
Entropy at 298.15 K (vibrations below 60 cm^-1 counted as 60): 534.7 J/(mol K)
Rotational constants (GHz): 0.764, 0.367, 0.318

C1CCC(O[C@@H]2N[C@@H]3NCC[C@@H]3[C@H]2NC[C@H]2CCCO2)C1, C16H29N3O2:

Harmonic vibrations (cm^-1): 14, 19, 35, 49, 54, 66, 89, 100, 114, 131, 163, 178, 228, 252, 262, 276, 293, 324, 338, 362, 403, 430, 482, 536, 555, 565, 587, 615, 622, 642, 676, 712, 736, 792, 797, 808, 842, 851, 870, 875, 888, 895, 904, 908, 919, 922, 944, 947, 957, 962, 966, 987, 1010, 1013, 1025, 1027, 1039, 1049, 1058, 1064, 1085, 1103, 1122, 1125, 1126, 1128, 1137, 1150, 1173, 1182, 1197, 1204, 1214, 1217, 1224, 1235, 1246, 1252, 1263, 1269, 1275, 1279, 1301, 1312, 1316, 1324, 1326, 1327, 1329, 1334, 1346, 1349, 1354, 1358, 1364, 1379, 1391, 1393, 1407, 1409, 1412, 1425, 1446, 1469, 1484, 1491, 1495, 1496, 1498, 1500, 1502, 1504, 1522, 1527, 1530, 2972, 2973, 2983, 2992, 3012, 3015, 3024, 3032, 3038, 3045, 3048, 3055, 3066, 3068, 3072, 3080, 3083, 3088, 3099, 3103, 3110, 3110, 3116, 3120, 3132, 3132, 3501, 3542, 3582
Zero-point energy: 12.352 eV
Entropy at 298.15 K (vibrations below 60 cm^-1 counted as 60): 610.0 J/(mol K)
Rotational constants (GHz): 0.551, 0.156, 0.136